Conformers, computed (gas phase, atoms numbered as in the SMILES, hydrogens last, ±0.004 eV):

CP(C)c1cccc2ccc(Oc3cccc(C#N)c3)cc12

| conformer | shape | relative energy (eV) |
| --- | --- | --- |
| 1 | C1-P2-C4-C5 -4°; C10-C11-O12-C13 147°; C11-O12-C13-C14 142° | 0.000 |
| 2 | C1-P2-C4-C5 -3°; C10-C11-O12-C13 -178°; C11-O12-C13-C14 85° | 0.011 |
| 3 | C1-P2-C4-C5 106°; C10-C11-O12-C13 -151°; C11-O12-C13-C14 49° | 0.019 |
| 4 | C1-P2-C4-C5 105°; C10-C11-O12-C13 61°; C11-O12-C13-C14 22° | 0.029 |
| 5 | C1-P2-C4-C5 41°; C10-C11-O12-C13 172°; C11-O12-C13-C14 105° | 0.059 |

CP(C)c1cccc2ccc(S(C)(=O)=O)c(O[C@@H]3CCNC3)c12

| conformer | shape | relative energy (eV) |
| --- | --- | --- |
| 1 | C1-P2-C4-C5 16°; C10-C11-S12-C13 -122°; C11-C16-O17-C18 80°; C16-O17-C18-C19 -167° | 0.000 |
| 2 | C1-P2-C4-C5 16°; C10-C11-S12-C13 -145°; C11-C16-O17-C18 109°; C16-O17-C18-C19 -65° | 0.064 |
| 3 | C1-P2-C4-C5 -49°; C10-C11-S12-C13 125°; C11-C16-O17-C18 -119°; C16-O17-C18-C19 -176°; hydrogen bond N21-H···O15 2.25 Å | 0.157 |
| 4 | C1-P2-C4-C5 17°; C10-C11-S12-C13 -10°; C11-C16-O17-C18 78°; C16-O17-C18-C19 -163° | 0.209 |
| 5 | C1-P2-C4-C5 50°; C10-C11-S12-C13 -125°; C11-C16-O17-C18 119°; C16-O17-C18-C19 -72° | 0.219 |

CP(C)c1cccc2cccc(CNc3ccsn3)c12

| conformer | shape | relative energy (eV) |
| --- | --- | --- |
| 1 | C1-P2-C4-C5 3°; C11-C12-C13-N14 109°; C12-C13-N14-C15 -66°; C13-N14-C15-C16 165° | 0.000 |
| 2 | C1-P2-C4-C5 -41°; C11-C12-C13-N14 -121°; C12-C13-N14-C15 -178°; C13-N14-C15-C16 24° | 0.026 |
| 3 | C1-P2-C4-C5 -19°; C11-C12-C13-N14 88°; C12-C13-N14-C15 -178°; C13-N14-C15-C16 -165° | 0.084 |
| 4 | C1-P2-C4-C5 -30°; C11-C12-C13-N14 -20°; C12-C13-N14-C15 -59°; C13-N14-C15-C16 -23° | 0.155 |

CP(C)c1cccc2ccncc12

| conformer | shape | relative energy (eV) |
| --- | --- | --- |
| 1 | C1-P2-C4-C5 105° | 0.000 |
| 2 | C1-P2-C4-C5 -127° | 0.110 |

CP(C)c1cccc2cnc(O)cc12

| conformer | shape | relative energy (eV) |
| --- | --- | --- |
| 1 | C1-P2-C4-C5 -104°; N10-C11-O12-H25 0° | 0.000 |
| 2 | C1-P2-C4-C5 127°; N10-C11-O12-H25 0° | 0.103 |
| 3 | C1-P2-C4-C5 -102°; N10-C11-O12-H25 -179° | 0.183 |
| 4 | C1-P2-C4-C5 51°; N10-C11-O12-H25 180° | 0.214 |

CP(C)c1cccc2cnccc12

| conformer | shape | relative energy (eV) |
| --- | --- | --- |
| 1 | C1-P2-C4-C5 -105° | 0.000 |
| 2 | C1-P2-C4-C5 127° | 0.113 |